# Geometry and vibrations (calculated, isolated molecules, Å, at the energy minimum)

## C=C[C@H](OC/C=C\CCl)S(C)(=O)=O, C8H13ClO3S

Harmonic vibrations (cm^-1): 31, 39, 45, 59, 86, 107, 167, 185, 192, 207, 228, 266, 303, 336, 340, 373, 425, 442, 480, 526, 544, 570, 608, 716, 723, 792, 866, 921, 935, 961, 968, 972, 982, 1002, 1010, 1013, 1024, 1099, 1134, 1162, 1185, 1214, 1267, 1274, 1289, 1304, 1313, 1342, 1347, 1363, 1390, 1442, 1457, 1462, 1468, 1501, 1530, 1692, 1707, 3041, 3064, 3089, 3100, 3142, 3153, 3159, 3169, 3171, 3175, 3180, 3182, 3249
Zero-point energy: 539.9 kJ/mol
Entropy at 298.15 K (vibrations below 60 cm^-1 counted as 60): 516.8 J/(mol K)
Rotational constants (GHz): 0.788, 0.471, 0.433

26
C=C[C@H](OC/C=C\CCl)S(C)(=O)=O
C 2.5965 1.6921 -0.1813
H 1.0238 -3.0341 -0.3285
O -2.0438 0.8092 0.2669
H -1.5589 -1.3364 -0.3197
C -0.8786 -1.7523 2.2851
H -1.4162 -2.4049 2.9666
C -1.2060 2.2848 -1.6999
S -0.8930 1.5905 -0.1076
H 0.8203 -3.1010 2.0335
O -0.4196 2.6184 0.7702
C 0.1149 -2.5044 1.4676
H -1.3984 1.4762 -2.3991
H 1.7497 1.1453 -2.0344
H -0.8997 -2.2707 -1.6649
C 1.6748 1.1239 -0.9542
H -0.3493 2.8816 -1.9987
Cl 0.0004 -0.5748 3.3232
C -0.6413 -1.6765 -0.7914
H 2.5156 1.6722 0.8967
H 0.6643 0.0161 0.5837
C 0.2246 -2.4688 0.1358
H -1.5805 -1.1694 1.6986
O 0.0700 -0.5518 -1.3392
H -2.0869 2.9109 -1.5810
H 3.4450 2.2017 -0.6129
C 0.4724 0.4222 -0.4152

## c1ccc(Cc2csc(C3CC3)n2)cc1, C13H13NS

Harmonic vibrations (cm^-1): 15, 31, 48, 55, 135, 141, 199, 271, 283, 338, 360, 367, 410, 470, 550, 565, 596, 628, 633, 698, 711, 731, 739, 780, 804, 830, 841, 856, 871, 904, 914, 926, 943, 981, 985, 1003, 1019, 1050, 1059, 1090, 1097, 1106, 1123, 1132, 1154, 1172, 1189, 1200, 1212, 1226, 1229, 1327, 1335, 1356, 1367, 1421, 1463, 1480, 1488, 1506, 1530, 1532, 1569, 1633, 1653, 3049, 3104, 3149, 3152, 3167, 3179, 3188, 3188, 3196, 3206, 3242, 3254, 3255
Zero-point energy: 596.1 kJ/mol
Entropy at 298.15 K (vibrations below 60 cm^-1 counted as 60): 480.7 J/(mol K)
Rotational constants (GHz): 0.905, 0.335, 0.272

28
c1ccc(Cc2csc(C3CC3)n2)cc1
C -1.2813 0.2395 1.5307
H -0.8126 1.2329 3.3720
H -0.9347 -1.8709 1.5213
H -1.9280 -0.4806 -0.3804
H -3.3247 1.4979 -0.8705
H -2.1958 3.2173 2.8843
H 2.3745 -0.6444 2.6808
C -2.8490 2.4903 0.9732
C 0.8924 -0.9017 1.0790
C 2.0898 -0.9066 -0.7788
C -0.4111 -0.9604 1.8176
C 1.4421 -0.3101 -3.1754
C -1.3618 1.2910 2.4405
H 1.8615 0.1874 -4.0359
C 1.5234 -1.8001 -3.1037
C 2.1240 -0.7387 1.6382
H 3.4588 -0.9150 -2.4582
H 1.9988 -2.3291 -3.9150
C -2.7746 1.4440 0.0586
H -0.2132 -1.0250 2.8871
S 3.3235 -0.6989 0.4129
C -2.1409 2.4109 2.1664
H -3.4556 3.3584 0.7580
N 0.8850 -0.9990 -0.2942
H 0.7158 -2.3143 -2.6061
C 2.4080 -0.9619 -2.2141
H 0.5817 0.1601 -2.7241
C -1.9961 0.3269 0.3356

## O=C(/C=C\CO)C1CCC1, C8H12O2

Harmonic vibrations (cm^-1): 36, 41, 114, 132, 149, 200, 225, 317, 378, 390, 518, 575, 625, 696, 722, 782, 803, 835, 894, 916, 942, 944, 966, 1004, 1025, 1034, 1057, 1091, 1117, 1167, 1210, 1222, 1234, 1254, 1263, 1267, 1279, 1281, 1375, 1389, 1442, 1461, 1486, 1493, 1506, 1519, 1661, 1728, 3018, 3061, 3065, 3073, 3082, 3113, 3123, 3134, 3146, 3155, 3176, 3733
Zero-point energy: 494.3 kJ/mol
Entropy at 298.15 K (vibrations below 60 cm^-1 counted as 60): 418.1 J/(mol K)
Rotational constants (GHz): 3.489, 0.664, 0.607

22
O=C(/C=C\CO)C1CCC1
H 1.0431 -1.1027 -2.9972
H -1.0382 -0.2761 3.7821
C 0.1866 -0.5155 -3.3423
O -1.0095 -1.2565 -3.2236
H 0.1036 1.9159 -0.8197
C 0.4826 0.1739 1.1238
C 0.1142 0.9228 -1.2524
C 0.1444 0.7899 -2.5868
O -0.1017 -1.3543 -0.6043
C -0.2379 0.0953 3.1477
C 0.4647 -0.9121 2.2108
H -0.5878 2.0013 1.9604
H 0.1408 1.6993 -3.1761
H -1.0164 -1.5627 -2.3079
H 0.4801 0.6384 3.7591
H 1.4204 -1.3220 2.5255
H 0.3216 -0.3142 -4.4021
H 1.3999 0.7651 1.1411
C -0.6427 0.9171 1.9045
H -1.6246 0.6229 1.5349
C 0.1516 -0.2008 -0.2907
H -0.1948 -1.7249 1.9132

## CS/C=C/N(C)CS(C)(=O)=O, C6H13NO2S2

Harmonic vibrations (cm^-1): 32, 37, 64, 108, 123, 155, 185, 197, 216, 227, 248, 279, 303, 321, 350, 402, 452, 470, 505, 566, 679, 727, 778, 787, 863, 898, 928, 965, 971, 973, 991, 994, 1113, 1152, 1166, 1204, 1232, 1310, 1325, 1352, 1354, 1364, 1376, 1409, 1445, 1461, 1463, 1471, 1474, 1488, 1491, 1520, 1666, 3028, 3043, 3055, 3058, 3097, 3124, 3134, 3144, 3146, 3164, 3166, 3172, 3175
Zero-point energy: 509.2 kJ/mol
Entropy at 298.15 K (vibrations below 60 cm^-1 counted as 60): 490.4 J/(mol K)
Rotational constants (GHz): 1.600, 0.390, 0.357

24
CS/C=C/N(C)CS(C)(=O)=O
C 0.5936 1.0001 -0.0755
C -1.7852 1.2233 0.1919
N -0.6465 1.1380 -0.6601
H -1.8270 0.9754 -2.3577
O -3.5817 -0.0626 1.5889
H -1.5506 1.7716 1.1039
C -0.8304 0.6954 -2.0282
C 1.7033 0.5204 -0.6653
C 3.6911 -1.0925 0.2816
H 3.7093 -1.5567 -0.7018
S 3.2502 0.6532 0.1473
H -0.3317 -1.2757 1.0124
C -1.2032 -1.1291 1.6451
H -1.6138 -2.0858 1.9606
H -0.9702 -0.5149 2.5106
H 2.9927 -1.6188 0.9277
S -2.4892 -0.3602 0.7084
H 4.6889 -1.1375 0.7123
H -2.6238 1.7096 -0.3090
O -2.7021 -1.1485 -0.4724
H -0.0909 1.1881 -2.6584
H 1.6937 0.1296 -1.6744
H -0.7304 -0.3868 -2.1316
H 0.6539 1.3644 0.9438

## COC/C=C\[C@H](O)Oc1ccccc1, C11H14O3

Harmonic vibrations (cm^-1): 27, 48, 62, 91, 124, 142, 180, 219, 241, 276, 286, 354, 408, 420, 432, 518, 572, 583, 596, 627, 703, 717, 766, 793, 817, 838, 851, 884, 907, 941, 976, 980, 996, 999, 1015, 1032, 1050, 1054, 1104, 1139, 1168, 1170, 1192, 1198, 1225, 1259, 1271, 1323, 1330, 1360, 1365, 1386, 1408, 1435, 1479, 1490, 1495, 1500, 1508, 1515, 1532, 1637, 1650, 1712, 3020, 3023, 3049, 3088, 3099, 3150, 3154, 3172, 3182, 3189, 3201, 3210, 3229, 3568
Zero-point energy: 614.3 kJ/mol
Entropy at 298.15 K (vibrations below 60 cm^-1 counted as 60): 481.4 J/(mol K)
Rotational constants (GHz): 1.598, 0.356, 0.338

28
COC/C=C\[C@H](O)Oc1ccccc1
H -1.7690 -1.7523 -1.7228
C -1.0670 0.7937 2.0923
O -0.8827 1.3679 -0.8524
H 1.7529 -0.8616 -1.5648
C -0.2978 -0.2488 1.5827
H -0.7122 -1.4609 -3.7662
C -1.1733 -0.8563 -1.8489
C -1.0693 1.0229 3.4671
H -0.3149 0.4338 5.3886
H 2.8278 0.5273 -1.3075
O 1.2148 0.9417 -2.4510
H -1.6261 1.4395 1.4343
H 1.0592 -1.8395 2.0127
H 2.8137 -0.2945 -2.8854
C 0.4666 -0.7893 3.8007
C 0.3620 0.4221 -3.4586
C -1.1594 0.0315 -0.6315
C -0.3094 0.2411 4.3258
C -0.5494 -0.6939 -3.0178
H -1.6659 1.8341 3.8605
H 1.0655 -1.4064 4.4557
H -2.1476 0.0011 -0.1663
H -0.2239 1.2703 -3.8130
O -0.2255 -0.5797 0.2551
H 0.9745 0.0665 -4.2923
C 0.4723 -1.0371 2.4366
H -0.0204 1.4138 -1.3013
C 2.2047 0.0131 -2.0322

## O=C(O)CC1=C[C@H]2CC[C@@H]1C2, C9H12O2

Harmonic vibrations (cm^-1): 37, 60, 92, 193, 230, 316, 354, 426, 480, 512, 561, 613, 656, 673, 753, 791, 824, 830, 851, 887, 895, 899, 941, 951, 969, 975, 983, 1045, 1060, 1133, 1142, 1153, 1170, 1197, 1206, 1234, 1244, 1278, 1286, 1306, 1317, 1320, 1335, 1376, 1408, 1451, 1493, 1494, 1517, 1680, 1820, 3031, 3052, 3053, 3064, 3095, 3098, 3116, 3122, 3125, 3131, 3196, 3772
Zero-point energy: 516.0 kJ/mol
Entropy at 298.15 K (vibrations below 60 cm^-1 counted as 60): 404.6 J/(mol K)
Rotational constants (GHz): 2.762, 0.653, 0.639

23
O=C(O)CC1=C[C@H]2CC[C@@H]1C2
H 1.2872 -1.2725 1.6435
H -0.9086 2.1161 -0.5817
C -0.9070 0.0906 0.2615
H 2.3629 1.0334 3.9844
O 2.4392 0.3636 3.2934
H -2.4849 -1.3337 -0.2486
C -0.4341 0.4206 -1.9066
H -0.4256 -1.7441 -2.3176
C -1.2686 1.1172 -0.8197
C -1.0921 -0.9876 -1.9082
H 1.8527 0.1952 -1.6445
H -2.0025 -0.9807 -2.5074
H -0.9182 -2.0996 -0.0016
H -0.3877 0.8978 -2.8814
C 1.5241 0.6898 2.3547
O 0.8058 1.6476 2.4577
H -1.2818 0.2734 1.2642
H 2.5653 -0.3795 0.8540
C 0.8808 0.2636 -1.1757
C 0.6019 0.0653 0.1193
C -1.4131 -1.2180 -0.4070
H -2.3356 1.1389 -1.0480
C 1.5399 -0.2975 1.2154